Bond lengths and angles, computed (gas phase, atoms numbered as in the SMILES, hydrogens last)

CCO[C@H]1CC[C@@H]2C[C@H](C)O[C@H]21

bond	length (Å)
C1-C2	1.509
C2-O3	1.422
O3-C4	1.412
C4-C5	1.552
C5-C6	1.563
C6-C7	1.518
C7-C8	1.514
C8-C9	1.549
C9-C10	1.511
C9-O11	1.454
O11-C12	1.409
C12-C4	1.522
C12-C7	1.507
C1-H13	1.089
C1-H14	1.089
C1-H15	1.088
C2-H16	1.097
C2-H17	1.091
C4-H18	1.094
C5-H19	1.089
C5-H20	1.088
C6-H21	1.091
C6-H22	1.087
C7-H23	1.094
C8-H24	1.088
C8-H25	1.093
C9-H26	1.092
C10-H27	1.091
C10-H28	1.090
C10-H29	1.088
C12-H30	1.103

angle	value (degrees)
C1-C2-O3	107.7
C2-O3-C4	113.0
O3-C4-C5	108.1
O3-C4-C12	113.4
C5-C4-C12	99.9
C4-C5-C6	107.8
C5-C6-C7	101.9
C6-C7-C8	128.3
C6-C7-C12	101.2
C8-C7-C12	99.8
C7-C8-C9	100.8
C8-C9-C10	113.8
C8-C9-O11	107.0
C10-C9-O11	109.7

CCO[C@H]1CC[C@@H]2C[C@@H](C)O[C@H]21

bond	length (Å)
C1-C2	1.509
C2-O3	1.422
O3-C4	1.412
C4-C5	1.552
C5-C6	1.563
C6-C7	1.519
C7-C8	1.515
C8-C9	1.556
C9-C10	1.512
C9-O11	1.452
O11-C12	1.407
C12-C4	1.521
C12-C7	1.507
C1-H13	1.088
C1-H14	1.089
C1-H15	1.088
C2-H16	1.097
C2-H17	1.091
C4-H18	1.094
C5-H19	1.088
C5-H20	1.088
C6-H21	1.088
C6-H22	1.091
C7-H23	1.093
C8-H24	1.091
C8-H25	1.089
C9-H26	1.092
C10-H27	1.090
C10-H28	1.090
C10-H29	1.089
C12-H30	1.103

angle	value (degrees)
C1-C2-O3	107.7
C2-O3-C4	112.8
O3-C4-C5	108.2
O3-C4-C12	112.8
C5-C4-C12	100.0
C4-C5-C6	107.7
C5-C6-C7	101.9
C6-C7-C8	128.3
C6-C7-C12	101.3
C8-C7-C12	100.1
C7-C8-C9	101.0
C8-C9-C10	113.7
C8-C9-O11	107.1
C10-C9-O11	107.8

CCO[C@H]1CC[C@H]2C[C@@H](Cl)C[C@@H]2C1

bond	length (Å)
C1-C2	1.509
C2-O3	1.413
O3-C4	1.421
C4-C5	1.524
C5-C6	1.530
C6-C7	1.517
C7-C8	1.527
C8-C9	1.545
C9-Cl10	1.800
C9-C11	1.540
C11-C12	1.522
C12-C13	1.516
C13-C4	1.534
C12-C7	1.526
C1-H14	1.088
C1-H15	1.089
C1-H16	1.088
C2-H17	1.095
C2-H18	1.097
C4-H19	1.097
C5-H20	1.093
C5-H21	1.090
C6-H22	1.092
C6-H23	1.092
C7-H24	1.099
C8-H25	1.089
C8-H26	1.090
C9-H27	1.085
C11-H28	1.094
C11-H29	1.088
C12-H30	1.096
C13-H31	1.091
C13-H32	1.095

angle	value (degrees)
C1-C2-O3	108.0
C2-O3-C4	114.0
O3-C4-C5	106.5
O3-C4-C13	111.6
C5-C4-C13	111.5
C4-C5-C6	112.3
C5-C6-C7	109.1
C6-C7-C8	118.0
C6-C7-C12	111.3
C8-C7-C12	102.4
C7-C8-C9	104.4
C8-C9-Cl10	110.9
C8-C9-C11	106.2
Cl10-C9-C11	110.9

CCO[C@H]1CC[C@H]2C[C@H](OC)N[C@@H]2C1

bond	length (Å)
C1-C2	1.509
C2-O3	1.413
O3-C4	1.422
C4-C5	1.526
C5-C6	1.532
C6-C7	1.515
C7-C8	1.520
C8-C9	1.538
C9-O10	1.422
O10-C11	1.410
C9-N12	1.457
N12-C13	1.469
C13-C14	1.511
C14-C4	1.537
C13-C7	1.520
C1-H15	1.088
C1-H16	1.089
C1-H17	1.088
C2-H18	1.094
C2-H19	1.097
C4-H20	1.097
C5-H21	1.093
C5-H22	1.090
C6-H23	1.092
C6-H24	1.091
C7-H25	1.097
C8-H26	1.089
C8-H27	1.093
C9-H28	1.095
C11-H29	1.086
C11-H30	1.093
C11-H31	1.094
N12-H32	1.012
C13-H33	1.096
C14-H34	1.094
C14-H35	1.091

angle	value (degrees)
C1-C2-O3	108.1
C2-O3-C4	113.9
O3-C4-C5	106.6
O3-C4-C14	111.6
C5-C4-C14	112.1
C4-C5-C6	113.2
C5-C6-C7	107.9
C6-C7-C8	121.5
C6-C7-C13	110.2
C8-C7-C13	100.2
C7-C8-C9	101.2
C8-C9-O10	111.5
C8-C9-N12	105.7
O10-C9-N12	107.7